## Geometry (calculated, isolated molecules, Å, at the energy minimum)

43
C11H21N7O3S
H 2.0174 2.7515 1.3913
H 0.8022 -1.7250 -2.3489
H -1.3113 2.2438 -1.0021
H -0.6372 -4.5581 1.6107
S 0.1538 -3.0001 0.0945
C -2.7367 -1.6253 1.4965
C -0.9717 -2.6876 2.6364
H 0.8354 -3.7463 2.1903
H -0.5571 -1.6830 2.6815
N -2.7540 0.2077 0.4190
H 1.4693 1.8374 -2.1632
N -3.9639 -1.5720 1.0004
H 0.8482 4.2755 -1.7420
N -3.8990 -0.4202 0.3478
O 1.1912 -3.7972 -0.4797
C 1.1688 1.4229 -0.0937
H 3.1140 0.6804 -0.6089
C 2.2575 0.3577 -0.0091
H 0.0024 -0.8709 0.5631
H 2.0289 -0.4955 -2.6291
H -0.7958 2.6722 -2.6348
H -0.6666 -0.0598 -1.5863
C 1.7726 -0.9801 -0.5604
C -0.4563 2.5716 -1.6024
H -0.9785 -3.1097 3.6379
O -2.3488 -2.6459 2.2462
C 0.0648 3.9072 -1.0735
N 0.7722 -1.5145 0.3865
O -1.1209 -2.9128 -0.5568
H 0.3277 1.1453 0.5570
H -0.7273 4.6552 -1.0694
C -0.1454 -3.5947 1.7425
H -0.0989 3.6382 0.9332
N -1.9840 -0.5533 1.1684
H 2.5885 -1.7006 -0.5935
H 2.5020 3.0993 -0.2619
H 2.6046 0.2337 1.0188
C 1.6547 2.7964 0.3629
N 0.6390 3.8375 0.2680
H -4.6749 -0.0539 -0.1771
C 1.2036 -0.7855 -1.9720
N 0.1770 0.2414 -2.0633
C 0.6328 1.5172 -1.5249

Structure: O=S(=O)(CCOc1nn[nH]n1)N[C@H]1CN[C@H]2CCNC[C@@H]2C1

40
C11H21N3O4S
H 4.1799 -0.3603 -0.5028
H 1.4622 -1.1467 2.2245
H -2.1577 0.5140 3.6245
N 1.4195 0.8807 1.8287
C 3.5860 -0.2887 0.4065
H -1.4010 -1.0883 3.4278
H 1.5187 0.8181 -0.9971
C 1.2540 -0.4963 1.3703
H -1.7144 1.7858 -2.2566
S -1.4999 0.1785 1.4436
O 3.5574 1.0782 0.7710
C -3.1087 -0.4047 -2.8561
H -4.7931 0.1367 -1.8783
H -0.0402 1.3964 -2.6846
H 2.8783 2.2893 2.2308
H 0.9242 1.5376 1.2391
H 1.8312 -0.6203 -1.9644
C 2.8021 1.2409 1.9595
H -1.1141 -0.6356 -3.5297
H -0.4329 -1.8031 1.0697
H 2.2506 -1.9282 0.0943
C 2.1851 -0.8389 0.1870
H -0.3729 0.3966 3.4896
H -0.4659 1.9347 -1.0367
C -0.1437 -0.7890 0.7897
H -1.6512 -1.8340 -2.3454
H 3.2476 0.6219 2.7481
N -1.0734 -0.0265 -1.4799
H -3.3920 -0.0470 -0.8500
C -1.3244 -0.0313 3.1869
O -2.7312 -0.4629 1.0632
C -1.6531 -0.7694 -2.5841
H -0.0620 -1.7674 -1.0977
H 4.0904 -0.8647 1.1936
C -0.0068 -0.7257 -0.7818
O -1.3116 1.5703 1.1399
C 1.4402 -0.2685 -1.0103
O -3.5747 -0.4919 -3.9789
C -0.7914 1.3428 -1.8861
N -3.8108 -0.0331 -1.7678

Structure: CN(CC(N)=O)[C@H]1C[C@H]2COCN[C@H]2[C@H]1S(C)(=O)=O